# Bond strengths (calculated, isolated molecules, 298.15 K, some bonds left out, machine-learned potential, ±2 kJ/mol)

## O=NOC=CCS

bond: radicals formed; bond dissociation enthalpy (kJ/mol)
N-O: [N]=O + [O]C=CCS; 63
C-O: [O]N=O + [CH]=CCS; 302
C-C: [CH]=CON=O + [CH2]S; 408
C-S: [CH2]C=CON=O + [SH]; 247
C-H: O=NOC=[C]CS + [H]; 465
C-H: O=NOC=C[CH]S + [H]; 345
S-H: O=NOC=CC[S] + [H]; 367

## COc1cc(C)co1

C-O: [CH3] + Cc1coc([O])c1; 188
C-O: C[O] + Cc1c[c]oc1; 455
C-C: COc1c[c]co1 + [CH3]; 461
C-H: [CH2]Oc1cc(C)co1 + [H]; 414
C-H: COc1[c]c(C)co1 + [H]; 505
C-H: [CH2]c1coc(OC)c1 + [H]; 376
C-H: COc1cc(C)[c]o1 + [H]; 505

## O=C(O)C=Cc1ccncc1

C-O: O=[C]C=Cc1ccncc1 + [OH]; 456
C-C: O=[C]O + [CH]=Cc1ccncc1; 439
C-C: [CH]=CC(=O)O + [c]1ccncc1; 491
O-H: [O]C(=O)C=Cc1ccncc1 + [H]; 461
C-H: O=C(O)[C]=Cc1ccncc1 + [H]; 471
C-H: O=C(O)C=[C]c1ccncc1 + [H]; 443
C-H: O=C(O)C=Cc1[c]cncc1 + [H]; 474
C-H: O=C(O)C=Cc1c[c]ncc1 + [H]; 450

## O=C(OCC(F)(F)F)c1cccc(F)c1

C-O: O=[C]c1cccc(F)c1 + [O]CC(F)(F)F; 420
C-O: [O]C(=O)c1cccc(F)c1 + [CH2]C(F)(F)F; 369
C-C: [CH2]OC(=O)c1cccc(F)c1 + F[C](F)F; 402
C-F: O=C(OC[C](F)F)c1cccc(F)c1 + [F]; 531
C-C: O=[C]OCC(F)(F)F + Fc1c[c]ccc1; 456
C-F: O=C(OCC(F)(F)F)c1c[c]ccc1 + [F]; 528
C-H: O=C(O[CH]C(F)(F)F)c1cccc(F)c1 + [H]; 418
C-H: O=C(OCC(F)(F)F)c1[c]ccc(F)c1 + [H]; 481
C-H: O=C(OCC(F)(F)F)c1c[c]cc(F)c1 + [H]; 475
C-H: O=C(OCC(F)(F)F)c1cc[c]c(F)c1 + [H]; 483
C-H: O=C(OCC(F)(F)F)c1[c]c(F)ccc1 + [H]; 488

## CCCC(=O)C(=O)COc1ccccc1

C-C: [CH3] + [CH2]CC(=O)C(=O)COc1ccccc1; 376
C-C: [CH2]C + [CH2]C(=O)C(=O)COc1ccccc1; 345
C-C: [CH2]CC + O=[C]C(=O)COc1ccccc1; 346
C-C: CCC[C]=O + O=[C]COc1ccccc1; 306
C-C: CCCC(=O)[C]=O + [CH2]Oc1ccccc1; 328
C-O: [CH2]C(=O)C(=O)CCC + [O]c1ccccc1; 235
C-O: CCCC(=O)C(=O)C[O] + [c]1ccccc1; 426
C-H: [CH2]CCC(=O)C(=O)COc1ccccc1 + [H]; 426
C-H: C[CH]CC(=O)C(=O)COc1ccccc1 + [H]; 411
C-H: CC[CH]C(=O)C(=O)COc1ccccc1 + [H]; 376
C-H: CCCC(=O)C(=O)[CH]Oc1ccccc1 + [H]; 349
C-H: CCCC(=O)C(=O)COc1[c]cccc1 + [H]; 469
C-H: CCCC(=O)C(=O)COc1c[c]ccc1 + [H]; 472
C-H: CCCC(=O)C(=O)COc1cc[c]cc1 + [H]; 476

## CC(=O)C=C(O)c1ccncc1

C-C: [CH3] + O=[C]C=C(O)c1ccncc1; 375
C-C: C[C]=O + [CH]=C(O)c1ccncc1; 456
C-O: CC(=O)C=[C]c1ccncc1 + [OH]; 475
C-H: [CH2]C(=O)C=C(O)c1ccncc1 + [H]; 401
C-H: CC(=O)[C]=C(O)c1ccncc1 + [H]; 483
O-H: CC(=O)C=C([O])c1ccncc1 + [H]; 402
C-H: CC(=O)C=C(O)c1[c]cncc1 + [H]; 470
C-H: CC(=O)C=C(O)c1c[c]ncc1 + [H]; 450

## CCc1cc2cccc(CC)c2[nH]1

C-C: [CH3] + [CH2]c1cc2cccc(CC)c2[nH]1; 312
C-C: [CH2]C + CCc1cccc2c[c][nH]c12; 460
C-C: CCc1cc2ccc[c]c2[nH]1 + [CH2]C; 432
C-C: [CH2]c1cccc2cc(CC)[nH]c12 + [CH3]; 320
C-H: [CH2]Cc1cc2cccc(CC)c2[nH]1 + [H]; 424
C-H: C[CH]c1cc2cccc(CC)c2[nH]1 + [H]; 354
C-H: CCc1[c]c2cccc(CC)c2[nH]1 + [H]; 500
C-H: CCc1cc2[c]ccc(CC)c2[nH]1 + [H]; 473
C-H: CCc1cc2c[c]cc(CC)c2[nH]1 + [H]; 472
C-H: CCc1cc2cc[c]c(CC)c2[nH]1 + [H]; 472
C-H: C[CH]c1cccc2cc(CC)[nH]c12 + [H]; 364
C-H: [CH2]Cc1cccc2cc(CC)[nH]c12 + [H]; 421
N-H: CCC1=Cc2cccc(CC)c2[N]1 + [H]; 377